A distorted molecule: calculated positions (Å), relaxed positions (Å), forces (kJ/mol/Å, ±0.9) and work on the way back, half of force times distance (kJ/mol); atoms in the order of the SMILES, hydrogens last

C=C(C)c1cccc(/C=C/Cl)c1

{"atoms": ["C", "C", "C", "C", "C", "C", "C", "C", "C", "C", "Cl", "C", "H", "H", "H", "H", "H", "H", "H", "H", "H", "H", "H"],
 "positions": [[-0.864, 0.552, -2.76], [-1.235, -0.309, -1.813], [-2.248, -1.379, -2.088], [-0.638, -0.249, -0.456], [-1.417, -0.691, 0.635], [-0.82, -0.57, 1.94], [0.384, -0.069, 2.096], [1.188, 0.383, 1.013], [2.523, 0.963, 1.133], [3.081, 1.342, 2.293], [4.676, 1.981, 2.378], [0.629, 0.273, -0.236], [-1.305, 0.484, -3.764], [-0.239, 1.398, -2.577], [-2.492, -1.437, -3.177], [-1.878, -2.409, -1.807], [-3.16, -1.248, -1.523], [-2.405, -1.103, 0.504], [-1.393, -0.922, 2.793], [0.824, 0.038, 3.11], [3.057, 1.085, 0.233], [2.575, 1.263, 3.249], [1.222, 0.599, -1.126]],
 "relaxed_positions": [[-0.911, 0.565, -2.777], [-1.247, -0.315, -1.826], [-2.244, -1.406, -2.1], [-0.671, -0.236, -0.463], [-1.389, -0.678, 0.648], [-0.847, -0.578, 1.927], [0.419, -0.049, 2.117], [1.167, 0.391, 1.018], [2.516, 0.953, 1.143], [3.079, 1.342, 2.288], [4.674, 1.992, 2.349], [0.613, 0.278, -0.256], [-1.327, 0.49, -3.772], [-0.238, 1.386, -2.581], [-2.486, -1.442, -3.158], [-1.853, -2.378, -1.795], [-3.17, -1.242, -1.549], [-2.378, -1.099, 0.524], [-1.416, -0.925, 2.778], [0.832, 0.0, 3.114], [3.078, 1.074, 0.226], [2.6, 1.292, 3.253], [1.203, 0.584, -1.109]],
 "forces": [[-79.0, -3.2, -96.6], [37.7, -20.8, 19.0], [37.6, -144.0, -80.9], [-180.2, -51.7, 37.1], [177.5, 53.9, 62.0], [-381.7, -154.4, -137.9], [400.2, 170.6, 134.3], [-61.3, -11.8, 44.8], [-40.6, -10.2, 142.5], [-31.6, -21.7, -24.8], [-0.9, 4.2, 2.8], [94.0, 40.2, -149.9], [23.2, 2.3, 46.2], [42.7, 20.9, 14.7], [9.4, 23.8, 88.7], [-16.0, 104.3, -16.5], [-26.9, 20.4, 3.7], [4.5, 1.6, 4.0], [10.8, 11.4, -6.7], [-45.6, -25.6, -68.7], [59.6, 15.3, -88.1], [18.7, 5.8, -12.8], [-52.0, -31.3, 83.2]],
 "work": [[2.7], [-0.3], [2.5], [2.5], [3.2], [6.7], [10.1], [0.7], [0.9], [0.1], [0.0], [0.8], [-0.4], [-0.1], [0.8], [1.3], [0.1], [0.1], [-0.1], [0.2], [0.8], [0.3], [1.4]]}

Sum of the work: 34.4 kJ/mol. Energy above the relaxed shape: 33.9 kJ/mol